Heats of reaction (calculated, gas phase, 298.15 K, machine-learned potential, ±0.5 kcal/mol)

reaction: type | reaction enthalpy (kcal/mol) | ΔG (kcal/mol) | log10 K
- CSCOCBr + hydrogen peroxide (OO) ⇌ CS(=O)COCBr + water (O): oxidation of the sulfur atom with hydrogen peroxide | -48.9 | -47.2 | 34.6
- CSCOCBr + chlorine (ClCl) ⇌ CSC(Cl)OCBr + hydrogen chloride (Cl): chlorination of a saturated carbon | -28.2 | -27.4 | 20.1
- CSCOCBr + ammonia (N) ⇌ CSCOCN + hydrogen bromide (Br): exchange of bromine for amino | 1.5 | 1.6 | -1.2
- CSCOCBr + chlorine (ClCl) ⇌ ClCSCOCBr + hydrogen chloride (Cl): chlorination of a saturated carbon | -26.9 | -26.0 | 19.1
- CSCOCBr + hydrogen chloride (Cl) ⇌ CSCOCCl + hydrogen bromide (Br): exchange of bromine for chlorine | 1.8 | 1.7 | -1.2
- CSCOCC#N + methane (C) ⇌ acetonitrile (CC#N) + COCSC: exchange of groups with methane | 0.0 | -1.4 | 1.0
- CSCOCC#N + hydrogen peroxide (OO) ⇌ CS(=O)COCC#N + water (O): oxidation of the sulfur atom with hydrogen peroxide | -49.0 | -47.2 | 34.6
- CSCOCC#N + chlorine (ClCl) ⇌ N#CCOCSCCl + hydrogen chloride (Cl): chlorination of a saturated carbon | -25.7 | -24.9 | 18.2
- CSCOCC#N + chlorine (ClCl) ⇌ CSC(Cl)OCC#N + hydrogen chloride (Cl): chlorination of a saturated carbon | -28.7 | -27.8 | 20.4
- CSCOCC#N + water (O) ⇌ CSCOCC(N)=O: addition of water to the C≡N bond | -21.2 | -10.0 | 7.4
- CSCOCC#N + methane (C) ⇌ hydrogen cyanide (C#N) + CCOCSC: exchange of groups with methane | 5.0 | 4.3 | -3.1